Calculated geometry (gas phase, Å, at the energy minimum)

24
C9H9NO3S2
S -2.778 -0.804 0.989
O 4.093 -0.464 -0.490
H -2.028 2.272 -1.403
H -1.332 -2.573 1.482
H -2.295 2.297 0.348
H 2.143 -0.163 -1.841
N 3.464 -0.021 0.459
H -2.422 -3.156 -0.756
S -3.005 0.263 -0.725
C 1.557 0.298 -1.061
H -0.491 1.887 1.813
C -1.910 1.704 -0.479
H -0.404 -1.282 0.672
C 0.261 0.734 -1.284
C 0.086 1.448 1.011
H -0.188 0.595 -2.258
C -0.485 1.309 -0.253
O -0.666 -2.540 -1.529
C 2.094 0.445 0.210
C -1.485 -2.583 -0.646
C -1.328 -1.853 0.660
H 1.843 1.107 2.226
C 1.384 1.014 1.254
O 3.892 0.066 1.601
SMILES: O=CCSSCc1ccc([N+](=O)[O-])cc1

30
C7H18O3SSi
H 0.390 0.976 0.221
H -3.009 3.480 -1.290
C -2.333 2.870 -1.882
O -2.034 1.150 0.086
H 2.132 0.630 0.250
C 1.135 0.177 0.184
H -0.801 -2.448 0.387
S -2.542 1.184 -1.307
H 1.730 0.491 3.334
H -1.300 3.164 -1.720
C 0.784 -0.026 3.171
H -1.088 -2.526 2.127
H -1.182 -0.579 -2.039
H 2.010 -3.039 2.425
H -0.009 0.722 3.132
O -0.059 1.143 -2.283
H -1.674 0.482 -3.400
O 1.023 -0.535 -1.063
H 0.601 -0.663 4.037
Si 0.814 -1.031 1.597
H 1.919 0.976 -2.133
C 2.188 -2.295 1.648
C 1.070 0.291 -2.170
C -0.828 -1.858 1.304
H -2.599 2.927 -2.937
H 3.152 -1.826 1.849
C -1.272 0.452 -2.382
H 1.132 -0.366 -3.040
H -1.611 -1.105 1.202
H 2.261 -2.818 0.693
SMILES: C[S@](=O)COCOC[Si](C)(C)C

27
C8H16N2O
N 2.239 0.797 -0.836
H 0.663 2.854 -0.224
C 1.157 0.798 0.148
H -0.176 1.719 -1.269
H -0.942 -2.616 1.278
H -0.689 2.084 1.721
H -2.600 0.505 1.322
H -0.600 -0.558 2.130
H 1.225 -1.245 0.745
H 3.479 -0.632 -0.972
H 0.913 -1.794 -1.528
H 1.558 1.047 1.140
H 2.622 1.737 -0.867
C 0.097 -1.230 -1.081
C -0.791 -0.609 1.056
O 3.327 0.025 -0.290
N -1.403 -1.901 0.730
C -1.099 -2.137 -0.697
C -1.031 1.876 0.703
H -1.727 2.671 0.435
H -1.974 -1.892 -1.298
C 0.516 -0.581 0.245
H -0.887 -3.193 -0.853
C 0.163 1.883 -0.244
C -1.733 0.524 0.663
H -2.104 0.344 -0.350
H -0.203 -0.477 -1.808
SMILES: ON[C@H]1CCC[C@H]2NCC[C@H]21